Heats of reaction, calculated (gas phase, 298.15 K, ±3 kJ/mol)

reaction: ΔH (kJ/mol), Gibbs energy of reaction (kJ/mol)
c1ccc(C2CO2)cc1 + ClCl -> ClC1OC1c1ccccc1 + Cl: -129.5, -127.5
c1ccc(C2CO2)cc1 + ClCl -> ClC1(c2ccccc2)CO1 + Cl: -125.9, -122.1